Geometry and vibrations (computed, isolated molecules, Å, at the energy minimum)

COC[C@]1(S(=O)(=O)CN(C)C)C[C@H](B(O)O)N[C@@H]1CO, C10H23BN2O6S:

Frequencies (harmonic, cm-1): 17, 28, 45, 60, 66, 72, 85, 108, 127, 139, 162, 175, 189, 194, 227, 229, 239, 249, 261, 262, 271, 297, 325, 335, 344, 350, 360, 382, 411, 422, 456, 476, 513, 521, 527, 561, 615, 627, 675, 715, 777, 795, 822, 855, 860, 876, 929, 947, 952, 972, 1006, 1020, 1026, 1067, 1070, 1080, 1093, 1103, 1108, 1125, 1126, 1145, 1149, 1152, 1180, 1184, 1188, 1200, 1203, 1234, 1247, 1270, 1279, 1303, 1315, 1318, 1335, 1340, 1357, 1362, 1378, 1394, 1400, 1413, 1431, 1445, 1453, 1461, 1466, 1479, 1481, 1485, 1498, 1499, 1500, 1505, 1516, 1518, 1521, 1522, 2958, 2963, 2978, 3006, 3023, 3030, 3036, 3041, 3043, 3067, 3076, 3090, 3092, 3098, 3122, 3138, 3141, 3154, 3155, 3558, 3706, 3843, 3894
Zero-point energy: 951.4 kJ/mol
Entropy at 298.15 K (vibrations below 60 cm^-1 counted as 60): 655.2 J/(mol K)
Rotational constants (GHz): 0.335, 0.291, 0.219

43
C10H23BN2O6S
C 2.24 -1.16 2.89
O 1.54 -0.74 1.73
C 0.14 -0.89 1.91
C -0.55 -0.42 0.64
S -0.22 -1.63 -0.69
O -0.28 -2.94 -0.09
O -1.10 -1.34 -1.79
C 1.47 -1.41 -1.25
N 1.68 -0.23 -2.04
C 1.40 -0.45 -3.45
C 3.03 0.28 -1.85
C -0.18 1.02 0.27
C -1.31 1.48 -0.67
B -1.59 3.04 -0.56
O -2.75 3.46 -0.01
O -0.70 3.99 -0.96
N -2.50 0.70 -0.24
C -2.10 -0.35 0.71
C -2.65 0.01 2.09
O -2.48 -1.01 3.05
H 2.04 -2.22 3.10
H 1.95 -0.57 3.76
H 3.30 -1.02 2.69
H -0.19 -0.26 2.75
H -0.11 -1.92 2.14
H 2.06 -1.39 -0.33
H 1.67 -2.35 -1.78
H 1.50 0.49 -3.99
H 0.38 -0.81 -3.57
H 2.10 -1.18 -3.89
H 3.20 0.50 -0.79
H 3.14 1.21 -2.41
H 3.80 -0.42 -2.19
H 0.80 1.10 -0.19
H -0.18 1.59 1.20
H -1.03 1.19 -1.68
H -3.26 2.66 0.20
H 0.09 3.61 -1.35
H -2.90 0.26 -1.05
H -2.55 -1.30 0.42
H -3.70 0.27 1.96
H -2.14 0.90 2.48
H -3.06 -1.74 2.82

COC[C@]1(S(=O)(=O)CN(C)C)C[C@@H](B(O)O)N[C@H]1CO, C10H23BN2O6S:

Frequencies (harmonic, cm-1): 20, 50, 53, 63, 68, 71, 86, 103, 118, 151, 170, 178, 186, 203, 217, 236, 240, 250, 268, 276, 292, 296, 302, 332, 342, 352, 384, 407, 441, 453, 468, 533, 544, 546, 549, 575, 622, 657, 684, 693, 748, 772, 790, 821, 874, 876, 912, 937, 963, 992, 1007, 1021, 1052, 1062, 1072, 1084, 1101, 1106, 1125, 1126, 1136, 1146, 1151, 1162, 1174, 1182, 1194, 1196, 1216, 1228, 1240, 1281, 1297, 1302, 1305, 1316, 1323, 1324, 1348, 1358, 1383, 1398, 1422, 1430, 1436, 1446, 1450, 1458, 1481, 1482, 1494, 1497, 1500, 1504, 1513, 1517, 1518, 1522, 1522, 1528, 2964, 2968, 2976, 3000, 3023, 3023, 3031, 3060, 3060, 3067, 3074, 3082, 3100, 3108, 3120, 3127, 3131, 3145, 3160, 3508, 3747, 3785, 3903
Zero-point energy: 953.8 kJ/mol
Entropy at 298.15 K (vibrations below 60 cm^-1 counted as 60): 650.7 J/(mol K)
Rotational constants (GHz): 0.366, 0.255, 0.222

43
C10H23BN2O6S
C 1.69 -2.03 -2.79
O 0.58 -1.38 -2.19
C 0.99 -0.61 -1.09
C -0.24 0.17 -0.60
S 0.20 1.15 0.84
O 1.37 1.93 0.55
O -1.00 1.85 1.27
C 0.60 0.06 2.22
N 1.83 -0.65 2.06
C 2.98 0.11 2.54
C 1.77 -1.96 2.70
C -1.44 -0.73 -0.26
C -2.69 -0.05 -0.92
B -3.88 0.11 0.12
O -5.09 -0.51 -0.02
O -3.74 0.87 1.24
N -2.24 1.25 -1.43
C -0.82 1.12 -1.71
C -0.20 2.50 -1.93
O 1.18 2.45 -2.22
H 2.18 -2.70 -2.08
H 1.30 -2.61 -3.62
H 2.41 -1.30 -3.16
H 1.39 -1.25 -0.29
H 1.78 0.09 -1.38
H 0.58 0.76 3.07
H -0.25 -0.62 2.33
H 2.93 0.28 3.62
H 3.89 -0.45 2.31
H 3.02 1.06 2.03
H 2.70 -2.50 2.50
H 1.64 -1.90 3.78
H 0.95 -2.54 2.28
H -1.27 -1.72 -0.68
H -1.58 -0.85 0.81
H -2.98 -0.66 -1.78
H -5.15 -0.99 -0.85
H -2.86 1.26 1.33
H -2.36 1.96 -0.72
H -0.69 0.54 -2.62
H -0.70 2.93 -2.80
H -0.40 3.15 -1.08
H 1.63 2.42 -1.37

COC[C@]1(SC)CC[C@H](Cc2ncccn2)S1, C12H18N2OS2:

Frequencies (harmonic, cm-1): 23, 27, 43, 61, 85, 90, 108, 127, 142, 164, 183, 222, 232, 253, 293, 314, 340, 362, 374, 387, 400, 403, 504, 549, 562, 620, 640, 641, 701, 740, 748, 799, 816, 848, 880, 918, 951, 970, 982, 992, 1002, 1004, 1009, 1010, 1039, 1069, 1082, 1095, 1108, 1115, 1140, 1168, 1183, 1190, 1195, 1216, 1238, 1245, 1262, 1286, 1298, 1311, 1341, 1348, 1350, 1368, 1378, 1417, 1459, 1465, 1470, 1478, 1480, 1486, 1493, 1497, 1500, 1503, 1519, 1610, 1622, 2967, 2997, 3013, 3036, 3051, 3054, 3060, 3068, 3087, 3088, 3116, 3129, 3139, 3142, 3169, 3175, 3178, 3221
Zero-point energy: 761.0 kJ/mol
Entropy at 298.15 K (vibrations below 60 cm^-1 counted as 60): 571.7 J/(mol K)
Rotational constants (GHz): 0.945, 0.174, 0.167

35
C12H18N2OS2
C 2.45 3.86 1.97
O 2.44 2.53 1.49
C 1.58 2.40 0.38
C 1.52 0.94 -0.04
S 3.13 0.36 -0.68
C 4.10 0.07 0.81
C 0.53 0.76 -1.20
C 0.09 -0.70 -1.18
C -0.30 -1.04 0.26
C -1.75 -0.69 0.60
C -2.70 -1.59 -0.14
N -3.37 -1.07 -1.17
C -4.19 -1.91 -1.82
C -4.33 -3.24 -1.47
C -3.57 -3.67 -0.39
N -2.76 -2.86 0.28
S 0.85 -0.07 1.32
H 2.79 4.55 1.20
H 3.14 3.89 2.81
H 1.46 4.16 2.30
H 0.57 2.73 0.65
H 1.94 3.00 -0.46
H 4.99 -0.47 0.48
H 3.53 -0.56 1.49
H 4.38 1.00 1.28
H 0.99 1.04 -2.15
H -0.33 1.42 -1.03
H 0.92 -1.32 -1.50
H -0.75 -0.87 -1.86
H -0.13 -2.09 0.47
H -1.90 -0.82 1.67
H -1.96 0.35 0.33
H -4.74 -1.49 -2.65
H -4.99 -3.90 -2.00
H -3.62 -4.70 -0.05

COC[C@]1(SC)CC[C@@H](Cc2ncccn2)S1, C12H18N2OS2:

Frequencies (harmonic, cm-1): 25, 37, 47, 56, 80, 95, 106, 126, 174, 183, 204, 208, 237, 245, 301, 324, 332, 356, 371, 386, 400, 403, 492, 509, 559, 640, 641, 652, 681, 745, 777, 801, 816, 863, 873, 914, 951, 964, 968, 978, 992, 1004, 1010, 1011, 1024, 1035, 1063, 1096, 1101, 1138, 1142, 1169, 1173, 1190, 1204, 1219, 1233, 1237, 1269, 1283, 1291, 1312, 1335, 1340, 1350, 1363, 1382, 1406, 1463, 1470, 1473, 1478, 1480, 1488, 1494, 1500, 1501, 1507, 1519, 1612, 1623, 2983, 2995, 3027, 3037, 3039, 3046, 3052, 3069, 3092, 3098, 3119, 3127, 3128, 3142, 3143, 3175, 3178, 3221
Zero-point energy: 760.7 kJ/mol
Entropy at 298.15 K (vibrations below 60 cm^-1 counted as 60): 568.6 J/(mol K)
Rotational constants (GHz): 0.850, 0.214, 0.196

35
C12H18N2OS2
C -4.72 -0.96 -1.93
O -3.78 -0.85 -0.89
C -2.49 -0.58 -1.39
C -1.49 -0.56 -0.24
S -1.57 -2.21 0.54
C -0.20 -2.13 1.70
C -1.76 0.59 0.73
C -1.07 1.83 0.18
C 0.35 1.41 -0.20
C 1.29 1.36 1.00
C 2.65 0.83 0.63
N 3.32 1.51 -0.30
C 4.51 1.01 -0.65
C 5.03 -0.14 -0.08
C 4.25 -0.76 0.88
N 3.06 -0.29 1.25
S 0.15 -0.22 -0.99
H -5.69 -1.17 -1.47
H -4.47 -1.77 -2.61
H -4.79 -0.03 -2.50
H -2.19 -1.34 -2.12
H -2.47 0.39 -1.89
H -0.10 -3.13 2.10
H 0.72 -1.84 1.20
H -0.41 -1.45 2.52
H -2.84 0.72 0.84
H -1.36 0.35 1.71
H -1.05 2.64 0.91
H -1.59 2.20 -0.71
H 0.78 2.07 -0.96
H 0.88 0.74 1.79
H 1.41 2.38 1.38
H 5.06 1.56 -1.40
H 5.99 -0.54 -0.38
H 4.58 -1.66 1.37

COC[C@]12C[C@@H](P(C)C)[C@H]1N(CO)C[C@]2(O)C(=O)Oc1nnon1, C13H21N4O6P:

Frequencies (harmonic, cm-1): 19, 27, 42, 50, 53, 61, 76, 83, 95, 106, 118, 141, 166, 181, 184, 188, 201, 213, 218, 228, 256, 270, 280, 288, 305, 320, 353, 366, 398, 427, 431, 451, 462, 479, 500, 566, 581, 623, 635, 656, 673, 691, 708, 712, 727, 727, 770, 820, 827, 847, 868, 879, 886, 906, 945, 949, 956, 962, 966, 990, 993, 1019, 1032, 1043, 1051, 1061, 1083, 1095, 1107, 1142, 1152, 1167, 1173, 1183, 1196, 1212, 1217, 1236, 1247, 1268, 1270, 1293, 1308, 1312, 1314, 1318, 1327, 1339, 1353, 1381, 1395, 1401, 1421, 1450, 1466, 1469, 1476, 1477, 1481, 1484, 1492, 1500, 1510, 1512, 1522, 1534, 1611, 1807, 2996, 3012, 3020, 3023, 3026, 3029, 3030, 3048, 3062, 3070, 3080, 3090, 3108, 3109, 3111, 3121, 3127, 3127, 3148, 3783, 3796
Zero-point energy: 937.4 kJ/mol
Entropy at 298.15 K (vibrations below 60 cm^-1 counted as 60): 702.0 J/(mol K)
Rotational constants (GHz): 0.474, 0.134, 0.117

45
C13H21N4O6P
C -3.19 1.44 -2.12
O -2.27 1.32 -1.05
C -1.05 0.74 -1.46
C -0.20 0.59 -0.22
C 0.63 1.85 0.13
C 1.92 1.09 -0.29
P 3.33 1.17 0.89
C 4.49 0.04 0.02
C 4.02 2.78 0.34
C 1.11 -0.24 -0.33
N 1.19 -1.04 0.87
C 1.59 -2.41 0.81
O 0.54 -3.36 0.71
C 0.16 -0.65 1.82
C -0.97 0.01 0.99
O -1.60 0.98 1.77
C -1.93 -1.05 0.51
O -1.69 -1.90 -0.30
O -3.17 -0.95 1.11
C -4.10 -1.78 0.60
N -4.66 -1.59 -0.64
N -5.53 -2.48 -0.79
O -5.54 -3.26 0.37
N -4.61 -2.79 1.23
H -2.78 2.06 -2.92
H -4.09 1.90 -1.72
H -3.45 0.45 -2.52
H -1.24 -0.23 -1.93
H -0.54 1.38 -2.20
H 0.61 2.09 1.19
H 0.38 2.74 -0.44
H 2.24 1.38 -1.30
H 5.48 0.14 0.46
H 4.56 0.27 -1.05
H 4.17 -0.99 0.15
H 4.96 2.97 0.87
H 4.21 2.81 -0.73
H 3.33 3.58 0.60
H 1.25 -0.85 -1.22
H 2.12 -2.69 1.72
H 2.28 -2.50 -0.04
H -0.05 -3.08 0.01
H 0.51 0.12 2.52
H -0.18 -1.51 2.39
H -2.22 1.45 1.20

COC[C@]12C[C@@H](P(C)C)[C@H]1N(CO)C[C@@]2(O)C(=O)Oc1nnon1, C13H21N4O6P:

Frequencies (harmonic, cm-1): 21, 30, 36, 50, 56, 71, 75, 86, 90, 108, 120, 146, 156, 167, 186, 198, 211, 217, 226, 239, 262, 286, 292, 316, 335, 352, 354, 374, 394, 408, 414, 444, 469, 507, 507, 546, 567, 642, 654, 667, 677, 693, 694, 718, 724, 740, 770, 821, 825, 845, 865, 881, 907, 912, 944, 948, 956, 966, 970, 985, 1002, 1024, 1043, 1048, 1055, 1076, 1092, 1100, 1105, 1119, 1150, 1158, 1168, 1187, 1193, 1203, 1232, 1238, 1243, 1251, 1288, 1295, 1307, 1310, 1315, 1321, 1326, 1333, 1352, 1386, 1392, 1420, 1425, 1461, 1468, 1471, 1478, 1479, 1480, 1486, 1489, 1501, 1509, 1512, 1525, 1526, 1609, 1820, 2986, 3002, 3022, 3027, 3033, 3037, 3043, 3050, 3061, 3088, 3103, 3108, 3108, 3110, 3113, 3124, 3141, 3146, 3152, 3734, 3750
Zero-point energy: 939.2 kJ/mol
Entropy at 298.15 K (vibrations below 60 cm^-1 counted as 60): 697.4 J/(mol K)
Rotational constants (GHz): 0.303, 0.160, 0.140

45
C13H21N4O6P
C -3.98 -0.89 0.87
O -2.63 -0.49 0.77
C -1.98 -1.05 -0.36
C -0.55 -0.58 -0.28
C -0.38 0.91 -0.68
C 0.21 0.45 -2.04
P 1.63 1.26 -2.88
C 0.80 2.85 -3.30
C 2.67 1.86 -1.50
C 0.40 -0.97 -1.46
N 1.70 -1.22 -0.85
C 2.28 -2.51 -1.18
O 1.43 -3.62 -1.00
C 1.64 -0.89 0.57
C 0.17 -1.10 0.97
O -0.07 -2.49 1.11
C -0.23 -0.45 2.27
O -0.59 -1.05 3.24
O -0.09 0.91 2.25
C -0.54 1.55 3.35
N -1.87 1.65 3.68
N -1.92 2.36 4.71
O -0.62 2.74 5.05
N 0.24 2.20 4.16
H -4.05 -1.98 0.96
H -4.56 -0.57 0.00
H -4.38 -0.43 1.77
H -2.04 -2.14 -0.33
H -2.45 -0.70 -1.29
H 0.34 1.44 -0.06
H -1.31 1.48 -0.70
H -0.59 0.42 -2.79
H 0.33 3.31 -2.43
H 0.05 2.68 -4.07
H 1.54 3.54 -3.70
H 3.16 1.02 -1.02
H 3.44 2.51 -1.92
H 2.11 2.43 -0.76
H 0.12 -1.80 -2.10
H 3.19 -2.61 -0.59
H 2.54 -2.51 -2.23
H 1.01 -3.54 -0.13
H 2.30 -1.53 1.16
H 1.93 0.15 0.74
H -0.40 -2.63 2.01